## Tautomeric equilibria (calculated, gas phase, 298.15 K, from a machine-learned potential, ±2 kJ/mol)

tautomer A,tautomer B,ΔH (A to B) (kJ/mol),ΔG (A to B) (kJ/mol)
CC(=O)NCC(C)(C)C#N,C=C(O)NCC(C)(C)C#N,108.8,111.8
CC(=O)NCC(C)(C)C#N,CC(O)=NCC(C)(C)C#N,55.4,57.2
CC(=O)NCC(C)(C)C(=O)O,CC(O)=NCC(C)(C)C(=O)O,56.8,62.3
CC(=O)NCC(C)(C)C(=O)O,C=C(O)NCC(C)(C)C(=O)O,109.0,115.8
CC(=O)NCC(C)(C)C(C)(C)C,CC(O)=NCC(C)(C)C(C)(C)C,54.7,55.1
CC(=O)NCC(C)(C)C(C)(C)C,C=C(O)NCC(C)(C)C(C)(C)C,107.5,111.5
CC(=O)NCC(C)(C)C(N)=O,C=C(O)NCC(C)(C)C(=N)O,164.1,166.9
CC(=O)NCC(C)(C)C(N)=O,C=C(O)NCC(C)(C)C(N)=O,111.5,112.4
CC(=O)NCC(C)(C)C(N)=O,CC(O)=NCC(C)(C)C(=N)O,108.0,109.5
CC(=O)NCC(C)(C)C(N)=O,CC(O)=NCC(C)(C)C(N)=O,58.3,58.3
CC(=O)NCC(C)(C)C=O,C=C(O)NCC(C)(C)C=O,110.9,118.0
CC(=O)NCC(C)(C)C=O,CC(O)=NCC(C)(C)C=O,56.9,62.7
CC(=O)NCC(C)(C)Cc1ccccc1,C=C(O)NCC(C)(C)Cc1ccccc1,107.0,108.7
CC(=O)NCC(C)(C)Cc1ccccc1,CC(O)=NCC(C)(C)Cc1ccccc1,48.3,50.9